Conformers (calculated, isolated molecules, atoms numbered as in the SMILES, hydrogens last, ±0.1 kcal/mol):

CN(C)/C=C\C=C/CO

conformer	shape	relative energy (kcal/mol)
1	C1-N2-C4-C5 -176°; C4-C5-C6-C7 60°; C6-C7-C8-O9 -93°; C7-C8-O9-H22 68°	0.00
2	C1-N2-C4-C5 -152°; C4-C5-C6-C7 -176°; C6-C7-C8-O9 -115°; C7-C8-O9-H22 51°	0.39
3	C1-N2-C4-C5 -40°; C4-C5-C6-C7 -45°; C6-C7-C8-O9 -141°; C7-C8-O9-H22 60°	1.54
4	C1-N2-C4-C5 177°; C4-C5-C6-C7 172°; C6-C7-C8-O9 72°; C7-C8-O9-H22 35°	1.95

CN(C)/C=C\C=C\CO

conformer	shape	relative energy (kcal/mol)
1	C1-N2-C4-C5 -150°; C4-C5-C6-C7 -179°; C6-C7-C8-O9 -119°; C7-C8-O9-H22 50°	0.00
2	C1-N2-C4-C5 -6°; C4-C5-C6-C7 -179°; C6-C7-C8-O9 -10°; C7-C8-O9-H22 -62°	0.78
3	C1-N2-C4-C5 -6°; C4-C5-C6-C7 -178°; C6-C7-C8-O9 -2°; C7-C8-O9-H22 178°	1.21
4	C1-N2-C4-C5 -5°; C4-C5-C6-C7 -180°; C6-C7-C8-O9 120°; C7-C8-O9-H22 169°	1.49
5	C1-N2-C4-C5 150°; C4-C5-C6-C7 -43°; C6-C7-C8-O9 120°; C7-C8-O9-H22 -52°	3.14

CN(C)/C=C/C=C/Cc1ccccc1

conformer	shape	relative energy (kcal/mol)
1	C1-N2-C4-C5 -8°; C4-C5-C6-C7 -179°; C6-C7-C8-C9 121°; C7-C8-C9-C10 133°	0.00
2	C1-N2-C4-C5 -9°; C4-C5-C6-C7 177°; C6-C7-C8-C9 -3°; C7-C8-C9-C10 88°	0.04
3	C1-N2-C4-C5 8°; C4-C5-C6-C7 179°; C6-C7-C8-C9 117°; C7-C8-C9-C10 -65°	0.05
4	C1-N2-C4-C5 10°; C4-C5-C6-C7 -179°; C6-C7-C8-C9 -117°; C7-C8-C9-C10 -115°	0.05